Molecules relaxed and distorted, calculated positions (Å). Atoms in the order of the SMILES, hydrogens last

**C[Si](C)(C)[C@H](Br)CC[C@@H]1CO1**

151.6 kJ/mol higher:
atom,x (Å),y (Å),z (Å)
C1,-2.869,-0.849,0.305
Si2,-1.633,0.544,0.343
C3,-2.277,2.041,-0.560
C4,-1.218,1.002,2.110
C5,-0.015,-0.027,-0.457
Br6,-0.356,-0.351,-2.372
C7,0.610,-1.265,0.174
C8,1.976,-1.658,-0.383
C9,3.001,-0.578,-0.194
C10,3.341,0.360,-1.265
O11,4.579,-0.767,-1.154
H12,-3.807,-0.535,0.766
H13,-2.507,-1.720,0.853
H14,-3.082,-1.156,-0.719
H15,-1.526,2.832,-0.599
H16,-3.156,2.442,-0.053
H17,-2.556,1.793,-1.583
H18,-0.887,0.139,2.688
H19,-2.093,1.418,2.611
H20,-0.429,1.755,2.146
H21,0.701,0.795,-0.466
H22,-0.077,-2.107,0.076
H23,0.708,-1.062,1.247
H24,1.901,-1.891,-1.446
H25,2.322,-2.561,0.123
H26,3.155,-0.246,0.829
H27,2.838,0.263,-2.219
H28,3.722,1.342,-1.020

Relaxed:
atom,x (Å),y (Å),z (Å)
C1,-2.869,-0.849,0.305
Si2,-1.633,0.544,0.343
C3,-2.277,2.041,-0.560
C4,-1.218,1.002,2.110
C5,-0.015,-0.027,-0.457
Br6,-0.356,-0.351,-2.372
C7,0.610,-1.265,0.174
C8,1.976,-1.658,-0.383
C9,3.001,-0.578,-0.194
C10,3.341,0.360,-1.265
O11,4.215,-0.723,-0.932
H12,-3.807,-0.535,0.766
H13,-2.507,-1.720,0.853
H14,-3.082,-1.156,-0.719
H15,-1.526,2.832,-0.599
H16,-3.156,2.442,-0.053
H17,-2.556,1.793,-1.583
H18,-0.887,0.139,2.688
H19,-2.093,1.418,2.611
H20,-0.429,1.755,2.146
H21,0.701,0.795,-0.466
H22,-0.077,-2.107,0.076
H23,0.708,-1.062,1.247
H24,1.901,-1.891,-1.446
H25,2.322,-2.561,0.123
H26,3.155,-0.246,0.829
H27,2.838,0.263,-2.219
H28,3.722,1.342,-1.020

**CO/N=C\C=C\c1ccc(F)cc1**

Relaxed:
atom,x (Å),y (Å),z (Å)
C1,2.917,0.685,3.894
O2,2.010,0.595,2.806
N3,1.180,1.712,2.843
C4,0.334,1.706,1.875
C5,0.197,0.704,0.839
C6,-0.739,0.825,-0.119
C7,-0.989,-0.107,-1.217
C8,-2.001,0.189,-2.136
C9,-2.286,-0.659,-3.198
C10,-1.543,-1.817,-3.330
F11,-1.809,-2.649,-4.347
C12,-0.531,-2.148,-2.444
C13,-0.260,-1.289,-1.391
H14,3.554,-0.192,3.819
H15,2.382,0.678,4.842
H16,3.517,1.591,3.818
H17,-0.330,2.562,1.871
H18,0.874,-0.136,0.872
H19,-1.387,1.696,-0.093
H20,-2.573,1.099,-2.015
H21,-3.068,-0.438,-3.909
H22,0.024,-3.063,-2.585
H23,0.528,-1.546,-0.697

134.0 kJ/mol higher:
atom,x (Å),y (Å),z (Å)
C1,2.883,0.713,3.867
O2,2.017,0.609,2.753
N3,1.110,1.740,2.890
C4,0.343,1.740,1.856
C5,0.176,0.621,0.793
C6,-0.730,0.839,-0.089
C7,-1.048,-0.060,-1.173
C8,-1.995,0.181,-2.154
C9,-2.238,-0.653,-3.229
C10,-1.547,-1.776,-3.296
F11,-1.828,-2.645,-4.395
C12,-0.537,-2.101,-2.467
C13,-0.273,-1.282,-1.406
H14,3.520,-0.161,3.801
H15,2.356,0.659,4.817
H16,3.479,1.546,3.861
H17,-0.337,2.492,1.915
H18,0.861,-0.098,0.828
H19,-1.357,1.746,-0.093
H20,-2.653,1.063,-1.942
H21,-2.985,-0.389,-3.928
H22,0.043,-3.101,-2.675
H23,0.526,-1.511,-0.695